**Calculated electron affinities of radicals (isolated molecules, 298.15 K, ±2 kJ/mol)**

radical: anion, electron affinity (kJ/mol)
[C]#Cc1cnccc1[N+](=O)[O-]: [C-]#Cc1cnccc1[N+](=O)[O-], 373